## Reaction enthalpies from bond strengths (calculated, isolated molecules, 298.15 K, bond dissociation enthalpies in kcal/mol, ±0.7 kcal/mol)

SCNc1cccc(Cc2ccccc2)c1 + ClCl -> Clc1ccccc1 + SCNc1cccc(CCl)c1
Broken: C-C in SCNc1cccc(Cc2ccccc2)c1 92.0, Cl-Cl in ClCl 57.8
Formed: C-Cl in Clc1ccccc1 96.9, C-Cl in SCNc1cccc(CCl)c1 71.9
ΔH = 149.8 - 168.8 = -19.0 kcal/mol